Enthalpies of isomers (computed, isolated molecules, 298.15 K)

**C4H9NO2 (±0.7 kJ/mol)**

isomer	ΔH relative to the lowest isomer listed (kJ/mol)
CO/C(C)=N/CO	0
CO/C(C)=N\CO	16

**C7H11NOSi (±0.8 kJ/mol)**

isomer	ΔH relative to the lowest isomer listed (kJ/mol)
C/N=C(\[SiH3])Cc1ccco1	0
C/N=C(/[SiH3])Cc1ccco1	8

**C11H8ClNO (±1 kJ/mol)**

isomer	ΔH relative to the lowest isomer listed (kJ/mol)
N#Cc1ccc([C@H](C=O)/C=C\Cl)cc1	0
N#Cc1ccc([C@H](C=O)/C=C/Cl)cc1	6

**C15H15N5 (±1.3 kJ/mol)**

isomer	ΔH relative to the lowest isomer listed (kJ/mol)
CC(C)c1cccc(/C=N/c2ccc3n[nH]nc3n2)c1	0
CC(C)c1cccc(/C=N\c2ccc3n[nH]nc3n2)c1	20

**C7H11N (±0.8 kJ/mol)**

isomer	ΔH relative to the lowest isomer listed (kJ/mol)
CC(C)/C=C/CC#N	0
CC(C)/C=C\CC#N	9

**C4H10N2 (±0.7 kJ/mol)**

isomer	ΔH relative to the lowest isomer listed (kJ/mol)
NC[C@H]1C[C@@H]1N	0
NC[C@H]1C[C@H]1N	3

**C11H16O2Si (±3 kJ/mol)**

isomer	ΔH relative to the lowest isomer listed (kJ/mol)
C[Si](C)(C)[C@H](C(=O)O)c1ccccc1	0
C[Si](C)(C)CC(=O)Oc1ccccc1	42
COC(=O)c1cccc([Si](C)(C)C)c1	47
CC(=O)Oc1cccc([Si](C)(C)C)c1	48
CC(=O)Oc1ccc([Si](C)(C)C)cc1	49
C=C(C)[SiH2]OCc1ccc(OC)cc1	193

**C17H19N (±1.2 kJ/mol)**

isomer	ΔH relative to the lowest isomer listed (kJ/mol)
Nc1ccc([C@H]2CC[C@@H](c3ccccc3)C2)cc1	0
Nc1ccc([C@H]2CC[C@H](c3ccccc3)C2)cc1	1